Geometry of OCC/C=C\c1ccncc1, C9H11NO (computed, gas phase, Å, at the energy minimum):

22
C9H11NO
O 1.10 0.06 -2.60
C 1.86 1.10 -2.00
C 1.49 1.33 -0.54
C 0.07 1.78 -0.40
C -0.96 1.10 0.12
C -0.96 -0.24 0.72
C -0.25 -1.33 0.20
C -0.33 -2.56 0.84
N -1.05 -2.79 1.95
C -1.73 -1.75 2.43
C -1.73 -0.48 1.86
H 0.17 0.33 -2.58
H 1.75 2.03 -2.57
H 2.90 0.78 -2.08
H 2.15 2.11 -0.15
H 1.67 0.42 0.03
H -0.14 2.78 -0.77
H -1.92 1.62 0.18
H 0.33 -1.23 -0.71
H 0.21 -3.41 0.45
H -2.32 -1.94 3.32
H -2.31 0.31 2.30

Rotational constants (GHz): 2.339, 0.646, 0.546